**Computed bond dissociation enthalpy by substituent (gas phase, 298.15 K, ±2 kJ/mol)**

substituent	molecule	product	bond dissociation enthalpy (kJ/mol)
carboxy	N#Cc1cccc2cc(C(=O)O)[nH]c12	N#Cc1cc[c]c2cc(C(=O)O)[nH]c12 + [H]	476
nitro	N#Cc1cccc2cc([N+](=O)[O-])[nH]c12	N#Cc1cc[c]c2cc([N+](=O)[O-])[nH]c12 + [H]	477
vinyl	C=Cc1cc2cccc(C#N)c2[nH]1	C=Cc1cc2[c]ccc(C#N)c2[nH]1 + [H]	475
tert-butyl	CC(C)(C)c1cc2cccc(C#N)c2[nH]1	CC(C)(C)c1cc2[c]ccc(C#N)c2[nH]1 + [H]	474
chloro	N#Cc1cccc2cc(Cl)[nH]c12	N#Cc1cc[c]c2cc(Cl)[nH]c12 + [H]	475
isopropyl	CC(C)c1cc2cccc(C#N)c2[nH]1	CC(C)c1cc2[c]ccc(C#N)c2[nH]1 + [H]	474
ethynyl	C#Cc1cc2cccc(C#N)c2[nH]1	C#Cc1cc2[c]ccc(C#N)c2[nH]1 + [H]	475
methoxycarbonyl	COC(=O)c1cc2cccc(C#N)c2[nH]1	COC(=O)c1cc2[c]ccc(C#N)c2[nH]1 + [H]	475
dimethylamino	CN(C)c1cc2cccc(C#N)c2[nH]1	CN(C)c1cc2[c]ccc(C#N)c2[nH]1 + [H]	474
acetamido	CC(=O)Nc1cc2cccc(C#N)c2[nH]1	CC(=O)Nc1cc2[c]ccc(C#N)c2[nH]1 + [H]	474
methoxy	COc1cc2cccc(C#N)c2[nH]1	COc1cc2[c]ccc(C#N)c2[nH]1 + [H]	474
hydroxymethyl	N#Cc1cccc2cc(CO)[nH]c12	N#Cc1cc[c]c2cc(CO)[nH]c12 + [H]	474

substituent	molecule	product	bond dissociation enthalpy (kJ/mol)
methoxycarbonyl	COC(=O)c1cccc(C(=O)OCO)c1	COC(=O)c1cccc(C(=O)O[CH]O)c1 + [H]	410
carboxy	O=C(O)c1cccc(C(=O)OCO)c1	O=C(O)c1cccc(C(=O)O[CH]O)c1 + [H]	411
trifluoromethyl	O=C(OCO)c1cccc(C(F)(F)F)c1	O=C(O[CH]O)c1cccc(C(F)(F)F)c1 + [H]	411
ethynyl	C#Cc1cccc(C(=O)OCO)c1	C#Cc1cccc(C(=O)O[CH]O)c1 + [H]	410
chloro	O=C(OCO)c1cccc(Cl)c1	O=C(O[CH]O)c1cccc(Cl)c1 + [H]	410
benzyl	O=C(OCO)c1cccc(Cc2ccccc2)c1	O=C(O[CH]O)c1cccc(Cc2ccccc2)c1 + [H]	410
methylsulfonyl	CS(=O)(=O)c1cccc(C(=O)OCO)c1	CS(=O)(=O)c1cccc(C(=O)O[CH]O)c1 + [H]	411
methyl	Cc1cccc(C(=O)OCO)c1	Cc1cccc(C(=O)O[CH]O)c1 + [H]	409
hydroxymethyl	O=C(OCO)c1cccc(CO)c1	O=C(O[CH]O)c1cccc(CO)c1 + [H]	410
hydroxy	O=C(OCO)c1cccc(O)c1	O=C(O[CH]O)c1cccc(O)c1 + [H]	410
aminomethyl	NCc1cccc(C(=O)OCO)c1	NCc1cccc(C(=O)O[CH]O)c1 + [H]	409
acetoxy	CC(=O)Oc1cccc(C(=O)OCO)c1	CC(=O)Oc1cccc(C(=O)O[CH]O)c1 + [H]	410

substituent	molecule	product	bond dissociation enthalpy (kJ/mol)
dimethylamino	COC(=O)CNS(=O)(=O)CN(C)C	COC(=O)C[N]S(=O)(=O)CN(C)C + [H]	432
cyclopropyl	COC(=O)CNS(=O)(=O)CC1CC1	COC(=O)C[N]S(=O)(=O)CC1CC1 + [H]	435
methylsulfonyl	COC(=O)CNS(=O)(=O)CS(C)(=O)=O	COC(=O)C[N]S(=O)(=O)CS(C)(=O)=O + [H]	445
vinyl	C=CCS(=O)(=O)NCC(=O)OC	C=CCS(=O)(=O)[N]CC(=O)OC + [H]	433
fluoro	COC(=O)CNS(=O)(=O)CF	COC(=O)C[N]S(=O)(=O)CF + [H]	449
phenyl	COC(=O)CNS(=O)(=O)Cc1ccccc1	COC(=O)C[N]S(=O)(=O)Cc1ccccc1 + [H]	438
methoxycarbonyl	COC(=O)CNS(=O)(=O)CC(=O)OC	COC(=O)C[N]S(=O)(=O)CC(=O)OC + [H]	450
aminomethyl	COC(=O)CNS(=O)(=O)CCN	COC(=O)C[N]S(=O)(=O)CCN + [H]	450
ethyl	CCCS(=O)(=O)NCC(=O)OC	CCCS(=O)(=O)[N]CC(=O)OC + [H]	439
amino	COC(=O)CNS(=O)(=O)CN	COC(=O)C[N]S(=O)(=O)CN + [H]	430
bromo	COC(=O)CNS(=O)(=O)CBr	COC(=O)C[N]S(=O)(=O)CBr + [H]	440
acetoxy	COC(=O)CNS(=O)(=O)COC(C)=O	COC(=O)C[N]S(=O)(=O)COC(C)=O + [H]	458